**Calculated reaction enthalpies from bond strengths (gas phase, 298.15 K, bond dissociation enthalpies in kJ/mol, ±2 kJ/mol)**

C[N+]([O-])=Cc1cccs1 + F → Fc1cccs1 + C=[N+](C)[O-]
Broken: C-C in C[N+]([O-])=Cc1cccs1 548.4, F-H in F 570.3
Formed: C-F in Fc1cccs1 519.1, C-H in C=[N+](C)[O-] 478.7
ΔH = 1118.7 - 997.8 = 120.9 kJ/mol

C=C(C)C=[N+]=[N-] + C → C=C(C)C(C)=[N+]=[N-] + [H][H]
Broken: C-H in C=C(C)C=[N+]=[N-] 393.9, C-H in C 438.0
Formed: C-C in C=C(C)C(C)=[N+]=[N-] 353.6, H-H in [H][H] 435.4
ΔH = 831.9 - 789.0 = 42.9 kJ/mol